# Conformers (computed, isolated molecules, atoms numbered as in the SMILES, hydrogens last, machine-learned potential, ±0.1 kcal/mol)

## C1CC[C@H]2N[C@@H]3CNN[C@H]3[C@H]2C1

conformer	shape	relative energy (kcal/mol)
1	differs in other angles	0.00
2	differs in other angles	0.08
3	differs in other angles	2.31
4	N5 on C4 axial; C10 on C11 equatorial	3.63
5	N5 on C4 axial; C10 on C11 equatorial	5.05

## C1CC[C@H]2N[C@H]3NCNC[C@H]3[C@@H]2C1

conformer	shape	relative energy (kcal/mol)
1	N5 on C4 equatorial; C11 on C12 equatorial; N5 on C6 equatorial; C12 on C11 axial	0.00
2	differs in other angles	0.85
3	N5 on C4 equatorial; C11 on C12 equatorial; N5 on C6 equatorial; C12 on C11 axial	2.45
4	differs in other angles	2.74

## C1CC[C@H]2N[C@H]3NCNC[C@@H]3[C@H]2C1

conformer	shape	relative energy (kcal/mol)
1	N5 on C4 equatorial; C11 on C12 axial; N5 on C6 equatorial; C12 on C11 equatorial	0.00
2	differs in other angles	0.63
3	differs in other angles	1.74